Calculated enthalpies of isomers (isolated molecules, 298.15 K, machine-learned potential, ±0.01 eV)

**C13H13F3O2**

{"isomer": "CC[C@H]1C(=O)OC[C@H]1c1ccc(C(F)(F)F)cc1", "delta_h_relative_to_the_lowest_isomer_listed_ev": 0.018}
{"isomer": "CC[C@H]1C(=O)OC[C@@H]1c1ccc(C(F)(F)F)cc1", "delta_h_relative_to_the_lowest_isomer_listed_ev": 0.000}

**C12H12ClFN4OS2**

{"isomer": "Cc1cc(CSc2nn[nH]n2)c(Cl)c([C@H](F)O[C@@H]2CS2)c1", "delta_h_relative_to_the_lowest_isomer_listed_ev": 0.000}
{"isomer": "Cc1cc(CSc2nn[nH]n2)c(Cl)c([C@H](F)O[C@H]2CS2)c1", "delta_h_relative_to_the_lowest_isomer_listed_ev": 0.013}

**C8H8O2S**

{"isomer": "CC(=O)/C=C(\\O)c1cccs1", "delta_h_relative_to_the_lowest_isomer_listed_ev": 0.000}
{"isomer": "CC(=O)/C=C(/O)c1cccs1", "delta_h_relative_to_the_lowest_isomer_listed_ev": 0.584}

**C7H11NO2**

{"isomer": "O=C(CC1CC1)/N=C/CO", "delta_h_relative_to_the_lowest_isomer_listed_ev": 0.000}
{"isomer": "O=C(CC1CC1)/N=C\\CO", "delta_h_relative_to_the_lowest_isomer_listed_ev": 0.055}

**C6H11NO3**

{"isomer": "CO/C(CO)=N/CC(C)=O", "delta_h_relative_to_the_lowest_isomer_listed_ev": 0.000}
{"isomer": "CO/C(CO)=N\\CC(C)=O", "delta_h_relative_to_the_lowest_isomer_listed_ev": 0.062}

**C14H19N**

{"isomer": "c1cnc2c(c1)CCC[C@H]1CCCC[C@@H]21", "delta_h_relative_to_the_lowest_isomer_listed_ev": 0.199}
{"isomer": "c1cnc2c(c1)CCC[C@H]1CCCC[C@H]21", "delta_h_relative_to_the_lowest_isomer_listed_ev": 0.000}

**C7H10O3S**

{"isomer": "CC(=O)OC/C=C/C(=O)CS", "delta_h_relative_to_the_lowest_isomer_listed_ev": 0.000}
{"isomer": "CC(=O)OC/C=C\\C(=O)CS", "delta_h_relative_to_the_lowest_isomer_listed_ev": 0.042}

**C6H9NO**

{"isomer": "C#CCC(=O)N(C)C", "delta_h_relative_to_the_lowest_isomer_listed_ev": 0.613}
{"isomer": "C#CC[C@H](N)CC=O", "delta_h_relative_to_the_lowest_isomer_listed_ev": 0.891}
{"isomer": "C=C(C)/N=C/C=C\\O", "delta_h_relative_to_the_lowest_isomer_listed_ev": 0.000}